A distorted molecule: calculated positions (Å), displacements from the relaxed shape (Å), forces (kJ/mol/Å, ±0.9) and work on the way back, half of force times distance (kJ/mol); atoms in the order of the SMILES, hydrogens last

**COC/C=C/C=N/CC(=O)O**

C1: at (0.046, 0.534, 4.228); moved by (0.006, -0.027, -0.051); force (-43.2, 260.4, 42.1); work (4.7)
O2: at (0.020, 0.407, 2.803); moved by (-0.018, -0.006, -0.074); force (-28.6, 54.5, 126.5); work (4.6)
C3: at (0.267, 1.671, 2.192); moved by (-0.023, 0.041, -0.039); force (60.1, -240.7, 91.5); work (7.4)
C4: at (0.249, 1.476, 0.765); moved by (-0.028, 0.031, 0.012); force (-17.8, -361.6, 16.5); work (5.3)
C5: at (0.136, 0.325, 0.070); moved by (0.084, 0.043, -0.065); force (-131.8, -206.9, 552.9); work (28.0)
C6: at (0.042, 0.209, -1.277); moved by (-0.018, 0.020, 0.036); force (55.4, 50.8, -612.8); work (11.0)
N7: at (-0.157, -0.895, -1.960); moved by (-0.006, 0.019, -0.044); force (68.5, 109.3, 323.6); work (6.3)
C8: at (-0.029, -0.904, -3.355); moved by (0.089, 0.009, 0.014); force (-615.4, -55.7, -57.1); work (28.0)
C9: at (-0.477, -2.300, -3.892); moved by (-0.076, 0.003, 0.026); force (199.6, 129.6, -251.5); work (10.7)
O10: at (-0.466, -2.492, -5.099); moved by (-0.038, 0.044, -0.005); force (-43.8, 2.6, 126.8); work (-0.6)
O11: at (-0.720, -3.220, -3.013); moved by (-0.103, 0.016, -0.026); force (-26.7, -29.2, 199.1); work (1.4)
H12: at (-0.757, 1.329, 4.643); moved by (-0.022, 0.068, 0.041); force (148.4, -160.5, -105.6); work (9.3)
H13: at (1.049, 0.913, 4.622); moved by (0.039, -0.007, -0.013); force (-102.8, -58.0, -62.7); work (1.4)
H14: at (-0.191, -0.414, 4.644); moved by (-0.033, 0.003, -0.062); force (-6.7, -69.3, 26.3); work (0.8)
H15: at (1.226, 1.975, 2.557); moved by (-0.038, -0.061, 0.018); force (88.3, 58.1, -6.1); work (3.5)
H16: at (-0.421, 2.396, 2.508); moved by (0.043, 0.018, -0.003); force (-125.4, 105.0, 40.4); work (1.8)
H17: at (0.329, 2.269, 0.204); moved by (-0.137, -0.069, 0.037); force (54.8, 440.5, -270.3); work (24.0)
H18: at (-0.103, -0.618, 0.690); moved by (0.035, 0.003, -0.008); force (69.0, 138.2, -108.8); work (-1.9)
H19: at (0.247, 1.180, -1.909); moved by (-0.010, 0.066, -0.042); force (-34.7, -144.9, 109.1); work (6.9)
H20: at (-0.909, -0.257, -3.795); moved by (-0.044, -0.019, -0.004); force (171.7, -68.3, 47.2); work (3.2)
H21: at (0.854, -0.584, -3.718); moved by (-0.004, 0.024, 0.032); force (285.7, 78.4, -127.1); work (1.7)
H22: at (-0.570, -2.795, -2.114); moved by (-0.033, -0.015, 0.015); force (-24.7, -32.3, -100.1); work (0.1)

Sum of the work: 157.6 kJ/mol. Energy above the relaxed shape: 157.5 kJ/mol